# Computed conformers (isolated molecules, atoms numbered as in the SMILES, hydrogens last, from a machine-learned potential, ±0.4 kJ/mol)

## CC[C@@]1(C(=O)[C@H]2OCC[C@H]2C)CCCNCS1

conformer	shape	ΔE (kJ/mol)
1	C1-C2-C3-C4 -55°; C2-C3-C4-O5 132°; C3-C4-C6-O7 111°	0.00
2	C1-C2-C3-C4 -61°; C2-C3-C4-O5 108°; C3-C4-C6-O7 130°	0.08
3	C1-C2-C3-C4 -62°; C2-C3-C4-O5 109°; C3-C4-C6-O7 28°	4.80
4	C1-C2-C3-C4 -58°; C2-C3-C4-O5 106°; C3-C4-C6-O7 131°	10.90

## CC[C@@]1(C(=O)CC(C)(C)N2CCSC2)CCCN1

conformer	shape	ΔE (kJ/mol)
1	C1-C2-C3-C4 171°; C2-C3-C4-O5 -133°; C3-C4-C6-C7 156°; C4-C6-C7-C8 69°; C6-C7-N10-C11 -55°; hydrogen bond N18-H···O5 2.06 Å	0.00
2	C1-C2-C3-C4 59°; C2-C3-C4-O5 -145°; C3-C4-C6-C7 95°; C4-C6-C7-C8 44°; C6-C7-N10-C11 -74°; hydrogen bond N18-H···O5 2.08 Å	1.81
3	C1-C2-C3-C4 60°; C2-C3-C4-O5 -131°; C3-C4-C6-C7 158°; C4-C6-C7-C8 -173°; C6-C7-N10-C11 35°; hydrogen bond N18-H···O5 2.07 Å	4.84
4	C1-C2-C3-C4 -171°; C2-C3-C4-O5 33°; C3-C4-C6-C7 -161°; C4-C6-C7-C8 53°; C6-C7-N10-C11 54°	5.61
5	C1-C2-C3-C4 179°; C2-C3-C4-O5 91°; C3-C4-C6-C7 156°; C4-C6-C7-C8 67°; C6-C7-N10-C11 -69°	5.98

## CC[C@@]1(C(=O)NC#N)Cc2[nH]cnc2N1

conformer	shape	ΔE (kJ/mol)
1	C1-C2-C3-C4 59°; C2-C3-C4-O5 66°; C3-C4-N6-C7 179°	0.00
2	C1-C2-C3-C4 -60°; C2-C3-C4-O5 80°; C3-C4-N6-C7 179°	2.82
3	C1-C2-C3-C4 -177°; C2-C3-C4-O5 55°; C3-C4-N6-C7 -179°	4.38
4	C1-C2-C3-C4 175°; C2-C3-C4-O5 -113°; C3-C4-N6-C7 5°; hydrogen bond N15-H···O5 2.13 Å	21.67

## CC[C@@]1(C(=O)NN)NCCCC[C@H]1S(N)(=O)=O

conformer	shape	ΔE (kJ/mol)
1	C1-C2-C3-C4 -54°; C2-C3-C4-O5 -76°; C3-C4-N6-N7 -166°; C4-N6-N7-H24 -90°; C12-C13-S14-N15 -148°	0.00
2	C1-C2-C3-C4 -54°; C2-C3-C4-O5 -78°; C3-C4-N6-N7 -165°; C4-N6-N7-H24 -92°; C12-C13-S14-N15 -40°	2.13
3	C1-C2-C3-C4 -62°; C2-C3-C4-O5 91°; C3-C4-N6-N7 171°; C4-N6-N7-H24 93°; C12-C13-S14-N15 52°; hydrogen bond N6-H···O16 1.85 Å	4.87
4	C1-C2-C3-C4 40°; C2-C3-C4-O5 74°; C3-C4-N6-N7 172°; C4-N6-N7-H24 -27°; C12-C13-S14-N15 -61°; hydrogen bond N6-H···O16 1.86 Å	9.14

## CC[C@@]1(C(=O)Nc2cccc(P(C)C)c2)C[C@@H]1F

conformer	shape	ΔE (kJ/mol)
1	C1-C2-C3-C4 68°; C2-C3-C4-O5 24°; C3-C4-N6-C7 -175°; C4-N6-C7-C8 180°; C10-C11-P12-C13 175°	0.00
2	C1-C2-C3-C4 68°; C2-C3-C4-O5 25°; C3-C4-N6-C7 -177°; C4-N6-C7-C8 -170°; C10-C11-P12-C13 20°	0.56
3	C1-C2-C3-C4 68°; C2-C3-C4-O5 25°; C3-C4-N6-C7 -175°; C4-N6-C7-C8 3°; C10-C11-P12-C13 5°	1.37
4	C1-C2-C3-C4 -61°; C2-C3-C4-O5 114°; C3-C4-N6-C7 179°; C4-N6-C7-C8 170°; C10-C11-P12-C13 129°	5.85
5	C1-C2-C3-C4 -65°; C2-C3-C4-O5 89°; C3-C4-N6-C7 180°; C4-N6-C7-C8 -14°; C10-C11-P12-C13 52°	7.97

## CC[C@@]1(C(=O)O)C[C@@H]1N(C)c1ccccc1

conformer	shape	ΔE (kJ/mol)
1	C1-C2-C3-C4 -71°; C2-C3-C4-O5 165°; C3-C4-O6-H22 -177°; C7-C8-N9-C10 30°; C8-N9-C11-C12 -9°	0.00
2	C1-C2-C3-C4 -74°; C2-C3-C4-O5 9°; C3-C4-O6-H22 16°; C7-C8-N9-C10 -156°; C8-N9-C11-C12 -170°	3.04